Reaction enthalpies from bond strengths, computed (gas phase, 298.15 K, bond dissociation enthalpies in kJ/mol, from a machine-learned potential, ±2 kJ/mol)

COCC(=N)N(C)C + hydrogen peroxide, OO → COC(O)C(=N)N(C)C + water, O; broken C-H in COCC(=N)N(C)C 371, O-O in hydrogen peroxide, OO 210; formed C-O in COC(O)C(=N)N(C)C 389, H-O in water, O 496; ΔH 581 - 885 = -304 kJ/mol